## Isomers (computed, isolated molecules, 298.15 K)

### C10H15NO2 (±0.01 eV)

isomer	ΔH relative to the lowest isomer listed (eV)
C=C(C)[C@H]1C(=O)NC(=O)[C@@H]1C(C)C	0.000
C=C(C)[C@H]1C(=O)NC(=O)[C@H]1C(C)C	0.113

### C6H12O2S (±0.008 eV)

isomer	ΔH relative to the lowest isomer listed (eV)
CO[C@H]1CCS[C@@H](O)C1	0.000
CO[C@H]1CCS[C@H](O)C1	0.012

### C13H12O2S (±0.03 eV)

isomer	ΔH relative to the lowest isomer listed (eV)
Cc1ccc(-c2ccc(CC(=O)O)s2)cc1	0.000
COC(=O)c1ccc(Cc2ccccc2)s1	0.518
CC(=O)Cc1ccc(Oc2ccccc2)s1	1.389